# Bond lengths and angles, calculated (gas phase, atoms numbered as in the SMILES, hydrogens last)

## C[C@H]1CC[C@@H](O)C1

bond	length (Å)
C1-C2	1.518
C2-C3	1.530
C3-C4	1.524
C4-C5	1.530
C5-O6	1.429
C5-C7	1.536
C7-C2	1.542

angle	value (degrees)
C1-C2-C3	114.3
C1-C2-C7	113.6
C3-C2-C7	103.7
C2-C3-C4	102.7
C3-C4-C5	103.3
C4-C5-O6	111.2
C4-C5-C7	104.9
O6-C5-C7	106.7
C5-C7-C2	106.9

## C[C@H]1CC[C@@H]([S@](C)=O)C1

bond	length (Å)
C1-C2	1.517
C2-C3	1.526
C3-C4	1.527
C4-C5	1.547
C5-S6	1.816
S6-C7	1.796
S6=O8	1.486
C5-C9	1.537
C9-C2	1.532

angle	value (degrees)
C1-C2-C3	114.5
C1-C2-C9	113.5
C3-C2-C9	102.1
C2-C3-C4	103.4
C3-C4-C5	104.5
C4-C5-S6	108.5
C4-C5-C9	106.0
S6-C5-C9	112.4
C5-S6-C7	97.5
C5-S6-O8	107.0
C7-S6-O8	106.4
C5-C9-C2	105.4

## C[C@H]1CC[C@@H]([S@@](C)=O)C1

bond	length (Å)
C1-C2	1.517
C2-C3	1.528
C3-C4	1.535
C4-C5	1.546
C5-S6	1.813
S6-C7	1.796
S6=O8	1.485
C5-C9	1.534
C9-C2	1.527

angle	value (degrees)
C1-C2-C3	114.4
C1-C2-C9	114.0
C3-C2-C9	101.6
C2-C3-C4	104.9
C3-C4-C5	105.1
C4-C5-S6	113.1
C4-C5-C9	105.9
S6-C5-C9	109.2
C5-S6-C7	97.4
C5-S6-O8	106.8
C7-S6-O8	106.5
C5-C9-C2	104.1

## C[C@H]1CC[C@@H]([N+](=O)[O-])C1

bond	length (Å)
C1-C2	1.517
C2-C3	1.527
C3-C4	1.527
C4-C5	1.538
C5-N6	1.500
N6=O7	1.222
N6-O8	1.222
C5-C9	1.540
C9-C2	1.532

angle	value (degrees)
C1-C2-C3	114.7
C1-C2-C9	113.4
C3-C2-C9	102.4
C2-C3-C4	103.3
C3-C4-C5	105.0
C4-C5-N6	110.9
C4-C5-C9	106.1
N6-C5-C9	109.3
C5-N6-O7	117.6
C5-N6-O8	117.4
O7-N6-O8	125.0
C5-C9-C2	105.3